Isomers (calculated, gas phase, 298.15 K, ±1.5 kJ/mol)

C6H11N3:

| isomer | relative enthalpy (kJ/mol) |
| --- | --- |
| N#CC1CCN(N)CC1 | 83 |
| N#CN1CC[C@H](CN)C1 | 51 |
| N#CN1CCC(N)CC1 | 26 |
| CN1CCN(C#N)CC1 | 73 |
| N#C[C@H]1CCN(CN)C1 | 38 |
| NCc1ccc(CN)[nH]1 | 0 |
| CN(C)c1ccc(N)[nH]1 | 44 |
| C#CN1CCN(N)CC1 | 293 |

C14H12ClN5S2:

| isomer | relative enthalpy (kJ/mol) |
| --- | --- |
| CN(c1ccnnc1)c1cc2c(c(C#N)n1)[C@H](S)[C@H]2SCCl | 0 |
| CN(c1ccnnc1)c1cc2c(c(C#N)n1)[C@H](S)[C@@H]2SCCl | 0 |